Calculated positions (Å), relaxed molecules. Atoms in no particular order

atom x y z
H1 -1.60 -0.15 -0.51
H2 0.71 -1.55 2.53
C3 0.64 -0.41 0.76
Br4 0.84 0.88 3.24
H5 -0.91 -0.81 -2.00
H6 1.43 -0.17 -1.15
C7 0.54 -0.23 -0.53
H8 -0.74 1.89 -1.26
C9 -0.79 -0.05 -1.23
O10 -0.85 1.19 -1.91
C11 0.71 -0.59 2.04

SMILES: OCC=C=CBr

---

atom x y z
H1 0.83 0.99 -1.09
H2 -0.79 -4.50 0.24
H3 2.09 0.36 -0.05
H4 0.73 4.62 -0.48
H5 -1.36 -2.22 1.18
H6 -0.50 -4.59 -2.06
H7 2.00 2.75 0.34
O8 -0.32 -3.75 -1.64
H9 1.31 1.97 1.76
C10 -0.83 -2.39 0.24
O11 -0.43 0.04 1.60
C12 -0.11 2.96 0.53
H13 -1.10 4.68 -0.19
C14 -0.16 4.15 -0.08
H15 -2.14 -3.79 -0.64
C16 1.10 0.84 -0.04
C17 0.14 -0.16 0.56
H18 -1.01 2.52 0.92
H19 0.52 -1.55 -1.13
C20 -1.07 -3.69 -0.44
C21 -0.03 -1.43 -0.21
C22 1.15 2.17 0.70

SMILES: C=CCCC(=O)/C=C/CO

---

atom x y z
H1 0.53 -2.91 -0.60
H2 1.40 -0.13 -1.03
H3 1.85 -2.08 0.25
H4 0.00 2.32 2.01
O5 0.04 -1.07 0.21
H6 0.50 -2.78 1.18
H7 0.02 -0.90 -1.85
H8 -1.50 0.78 -0.75
H9 -0.32 1.48 -1.87
C10 0.77 -2.27 0.26
F11 -1.80 2.50 1.15
O12 0.08 1.84 0.08
C13 -0.60 1.81 1.27
H14 -0.86 0.79 1.57
C15 -0.44 0.97 -0.92
C16 0.32 -0.33 -0.96

SMILES: COCCOCF

---

atom x y z
C1 1.70 -0.14 -0.25
C2 -1.91 -0.58 -0.44
C3 2.80 0.54 0.34
C4 2.36 1.45 1.25
F5 3.11 2.26 1.98
H6 -3.29 -2.14 -0.78
H7 -3.51 -0.72 -1.81
S8 0.65 1.51 1.42
C9 -3.24 -1.05 -0.80
H10 -3.99 -0.67 -0.11
H11 3.84 0.38 0.11
C12 -0.81 -0.20 -0.14
C13 0.48 0.26 0.22
H14 1.80 -0.91 -1.00

SMILES: CC#Cc1ccc(F)s1